**Computed electron affinities of radicals (isolated molecules, 298.15 K, from a machine-learned potential, ±2 kJ/mol)**

radical,anion,electron affinity (kJ/mol)
[S]c1ccc2ccoc2c1,[S-]c1ccc2ccoc2c1,229
[S]c1ccc2cc(Cl)oc2c1,[S-]c1ccc2cc(Cl)oc2c1,242